# Heats of reaction, computed (isolated molecules, 298.15 K, machine-learned potential, ±4 kJ/mol)

reaction                                                                                                         ΔH (kJ/mol)  ΔG (kJ/mol)  log10 K
O=C(NC1CCNC1)n1cc2ccncc2c1 + ClCl (chlorine) ⇌ O=C(NC1CCNC1)n1cc2ccnc(Cl)c2c1 + Cl (hydrogen chloride)           -141         -138         24.1
O=C(NC1CCNC1)n1cc2ccncc2c1 + O[N+](=O)[O-] (nitric acid) ⇌ O=C(NC1CCNC1)n1cc2cncc([N+](=O)[O-])c2c1 + O (water)  -131         -124         21.7
O=C(NC1CCNC1)n1cc2ccncc2c1 + ClCl (chlorine) ⇌ O=C(NC1CCNC1)n1cc2cncc(Cl)c2c1 + Cl (hydrogen chloride)           -128         -125         21.9
O=C(NC1CCNC1)n1cc2ccncc2c1 + O[N+](=O)[O-] (nitric acid) ⇌ O=C(NC1CCNC1)n1cc2cnccc2c1[N+](=O)[O-] + O (water)    -109         -101         17.8
O=C(NC1CCNC1)n1cc2ccncc2c1 + ClCl (chlorine) ⇌ O=C(NC1CNC(Cl)C1)n1cc2ccncc2c1 + Cl (hydrogen chloride)           -155         -151         26.5
O=C(NC1CCNC1)n1cc2ccncc2c1 + ClCl (chlorine) ⇌ O=C(NC1(Cl)CCNC1)n1cc2ccncc2c1 + Cl (hydrogen chloride)           -122         -116         20.3
O=C(NC1CCNC1)n1cc2ccncc2c1 + O (water) ⇌ NC1CCNC1 + O=C(O)n1cc2ccncc2c1                                          36           29           -5.0